## Enthalpies of homolysis, calculated (isolated molecules, 298.15 K, from a machine-learned potential, ±0.02 eV)

### CC(=O)OC=CCCc1ccccc1

bond  radicals formed                  enthalpy of homolysis (eV)
C-H   CC(=O)OC=CCCc1cc[c]cc1 + [H]     4.893
C-H   CC(=O)O[C]=CCCc1ccccc1 + [H]     4.887
C-H   CC(=O)OC=CCCc1[c]cccc1 + [H]     4.876
C-H   CC(=O)OC=CCCc1c[c]ccc1 + [H]     4.871
C-H   CC(=O)OC=[C]CCc1ccccc1 + [H]     4.824
C-C   [CH]=COC(C)=O + [CH2]Cc1ccccc1   4.583
C-C   [CH2]CC=COC(C)=O + [c]1ccccc1    4.547
C-O   CC([O])=O + [CH]=CCCc1ccccc1     4.429
C-H   [CH2]C(=O)OC=CCCc1ccccc1 + [H]   4.272
C-C   [CH3] + O=[C]OC=CCCc1ccccc1      4.179
C-H   CC(=O)OC=CC[CH]c1ccccc1 + [H]    3.921
C-H   CC(=O)OC=C[CH]Cc1ccccc1 + [H]    3.774
C-O   C[C]=O + [O]C=CCCc1ccccc1        3.254
C-C   [CH2]C=COC(C)=O + [CH2]c1ccccc1  2.757

### O=P(O)(O)Oc1ncccc1Cl

bond  radicals formed               enthalpy of homolysis (eV)
O-P   O=[P](O)Oc1ncccc1Cl + [OH]    5.349
O-H   [O]P(=O)(O)Oc1ncccc1Cl + [H]  5.031
C-H   O=P(O)(O)Oc1nc[c]cc1Cl + [H]  5.003
C-H   O=P(O)(O)Oc1ncc[c]c1Cl + [H]  4.975
C-H   O=P(O)(O)Oc1n[c]ccc1Cl + [H]  4.794
C-O   [O]P(=O)(O)O + Clc1[c]nccc1   4.702
O-P   O=[P](O)O + [O]c1ncccc1Cl     4.246
C-Cl  O=P(O)(O)Oc1[c]cccn1 + [Cl]   4.187

### C#CCC1C=C(Oc2ccccc2)C1

bond  radicals formed                   enthalpy of homolysis (eV)
C-H   [C]#CCC1C=C(Oc2ccccc2)C1 + [H]    5.772
C-C   [C]#C + [CH2]C1C=C(Oc2ccccc2)C1   5.424
C-H   C#CCC1[C]=C(Oc2ccccc2)C1 + [H]    4.928
C-H   C#CCC1C=C(Oc2cc[c]cc2)C1 + [H]    4.917
C-H   C#CCC1C=C(Oc2c[c]ccc2)C1 + [H]    4.886
C-H   C#CCC1C=C(Oc2[c]cccc2)C1 + [H]    4.886
C-H   C#CC[C]1C=C(Oc2ccccc2)C1 + [H]    4.069
C-H   C#CCC1[CH]C(Oc2ccccc2)=C1 + [H]   4.014
C-H   C#C[CH]C1C=C(Oc2ccccc2)C1 + [H]   3.858
C-O   C#CCC1C=[C]C1 + [O]c1ccccc1       3.644
C-O   C#CCC1C=C([O])C1 + [c]1ccccc1     3.208
C-C   C#C[CH2] + [CH]1C=C(Oc2ccccc2)C1  3.159

### O=[N+]([O-])N1CCOC(Cl)C1

bond  radicals formed                    enthalpy of homolysis (eV)
C-H   O=[N+]([O-])N1C[CH]OC(Cl)C1 + [H]  4.301
C-H   O=[N+]([O-])N1CCO[C](Cl)C1 + [H]   4.213
C-H   O=[N+]([O-])N1[CH]COC(Cl)C1 + [H]  4.093
C-H   O=[N+]([O-])N1[CH]C(Cl)OCC1 + [H]  3.992
C-Cl  O=[N+]([O-])N1C[CH]OCC1 + [Cl]     3.616
N-N   O=[N+][O-] + ClC1C[N]CCO1          2.036

### CS(=O)(=O)C1CCNC(=O)C1

bond  radicals formed                   enthalpy of homolysis (eV)
N-H   CS(=O)(=O)C1CC[N]C(=O)C1 + [H]    4.706
C-H   [CH2]S(=O)(=O)C1CCNC(=O)C1 + [H]  4.546
C-H   CS(=O)(=O)C1[CH]CNC(=O)C1 + [H]   4.333
C-H   CS(=O)(=O)[C]1CCNC(=O)C1 + [H]    4.220
C-H   CS(=O)(=O)C1[CH]C(=O)NCC1 + [H]   4.109
C-H   CS(=O)(=O)C1C[CH]NC(=O)C1 + [H]   3.962
C-S   [CH3] + O=C1CC([S](=O)=O)CCN1     3.130
C-S   C[S](=O)=O + O=C1C[CH]CCN1        3.073

### CC(C)(C)N1CCC(C#N)CC1

bond  radicals formed                  enthalpy of homolysis (eV)
C-C   CC(C)(C)N1CC[CH]CC1 + [C]#N      5.238
C-H   CC(C)(C)N1C[CH]C(C#N)CC1 + [H]   4.414
C-H   [CH2]C(C)(C)N1CCC(C#N)CC1 + [H]  4.385
C-H   CC(C)(C)N1[CH]CC(C#N)CC1 + [H]   3.953
C-H   CC(C)(C)N1CC[C](C#N)CC1 + [H]    3.931
C-C   [CH3] + C[C](C)N1CCC(C#N)CC1     3.527
C-N   C[C](C)C + N#CC1CC[N]CC1         3.317

### CCOC(=O)C(N)c1ccccc1

bond  radicals formed                  enthalpy of homolysis (eV)
C-H   CCOC(=O)C(N)c1[c]cccc1 + [H]     4.901
C-H   CCOC(=O)C(N)c1cc[c]cc1 + [H]     4.897
C-H   CCOC(=O)C(N)c1c[c]ccc1 + [H]     4.884
C-H   [CH2]COC(=O)C(N)c1ccccc1 + [H]   4.469
N-H   CCOC(=O)C([NH])c1ccccc1 + [H]    4.386
C-O   CC[O] + NC([C]=O)c1ccccc1        4.359
C-H   C[CH]OC(=O)C(N)c1ccccc1 + [H]    4.255
C-C   [CH3] + [CH2]OC(=O)C(N)c1ccccc1  3.935
C-O   [CH2]C + NC(C([O])=O)c1ccccc1    3.904
C-C   CCOC(=O)[CH]N + [c]1ccccc1       3.593
C-H   CCOC(=O)[C](N)c1ccccc1 + [H]     3.238
C-C   CCO[C]=O + N[CH]c1ccccc1         3.190
C-N   CCOC(=O)[CH]c1ccccc1 + [NH2]     3.050

### OC1COC(C(F)(F)F)C1

bond  radicals formed              enthalpy of homolysis (eV)
C-F   OC1COC([C](F)F)C1 + [F]      5.518
O-H   [O]C1COC(C(F)(F)F)C1 + [H]   4.621
C-H   OC1[CH]C(C(F)(F)F)OC1 + [H]  4.340
C-H   O[C]1COC(C(F)(F)F)C1 + [H]   4.216
C-H   OC1[CH]OC(C(F)(F)F)C1 + [H]  4.106
C-H   OC1CO[C](C(F)(F)F)C1 + [H]   4.105
C-O   [OH] + FC(F)(F)C1C[CH]CO1    4.102
C-C   OC1C[CH]OC1 + F[C](F)F       4.080